Enthalpies of homolysis, computed (isolated molecules, 298.15 K, machine-learned potential, ±0.02 eV)

**COC(=O)N1CCC(C)CC1**

bond: radicals formed; enthalpy of homolysis (eV)
- C-O: [CH3] + CC1CCN(C([O])=O)CC1; 3.670
- C-O: C[O] + CC1CCN([C]=O)CC1; 4.226
- C-N: CO[C]=O + CC1CC[N]CC1; 4.230
- C-C: COC(=O)N1CC[CH]CC1 + [CH3]; 3.876
- C-H: [CH2]OC(=O)N1CCC(C)CC1 + [H]; 4.292
- C-H: COC(=O)N1[CH]CC(C)CC1 + [H]; 4.062
- C-H: COC(=O)N1C[CH]C(C)CC1 + [H]; 4.368
- C-H: COC(=O)N1CC[C](C)CC1 + [H]; 4.220
- C-H: [CH2]C1CCN(C(=O)OC)CC1 + [H]; 4.419

**COC(=O)N1CCC(C2CC2)CC1**

- C-O: [CH3] + [O]C(=O)N1CCC(C2CC2)CC1; 3.670
- C-O: C[O] + O=[C]N1CCC(C2CC2)CC1; 4.226
- C-N: CO[C]=O + C1CC(C2CC2)CC[N]1; 4.233
- C-C: COC(=O)N1CC[CH]CC1 + [CH]1CC1; 4.269
- C-H: [CH2]OC(=O)N1CCC(C2CC2)CC1 + [H]; 4.293
- C-H: COC(=O)N1[CH]CC(C2CC2)CC1 + [H]; 4.064
- C-H: COC(=O)N1C[CH]C(C2CC2)CC1 + [H]; 4.371
- C-H: COC(=O)N1CC[C](C2CC2)CC1 + [H]; 4.178
- C-H: COC(=O)N1CCC([C]2CC2)CC1 + [H]; 4.626
- C-H: COC(=O)N1CCC(C2[CH]C2)CC1 + [H]; 4.721

**COC(=O)N1CCC(C=O)CC1**

- C-O: [CH3] + [O]C(=O)N1CCC(C=O)CC1; 3.703
- C-O: C[O] + O=[C]N1CCC(C=O)CC1; 4.249
- C-N: CO[C]=O + O=CC1CC[N]CC1; 4.239
- C-C: COC(=O)N1CC[CH]CC1 + [CH]=O; 3.572
- C-H: [CH2]OC(=O)N1CCC(C=O)CC1 + [H]; 4.304
- C-H: COC(=O)N1[CH]CC(C=O)CC1 + [H]; 4.055
- C-H: COC(=O)N1C[CH]C(C=O)CC1 + [H]; 4.362
- C-H: COC(=O)N1CC[C](C=O)CC1 + [H]; 3.755
- C-H: COC(=O)N1CCC([C]=O)CC1 + [H]; 3.877

**COC(=O)N1CCC(CN)CC1**

- C-O: [CH3] + NCC1CCN(C([O])=O)CC1; 3.667
- C-O: C[O] + NCC1CCN([C]=O)CC1; 4.223
- C-N: CO[C]=O + NCC1CC[N]CC1; 4.235
- C-C: COC(=O)N1CC[CH]CC1 + [CH2]N; 3.542
- C-N: [CH2]C1CCN(C(=O)OC)CC1 + [NH2]; 3.719
- C-H: [CH2]OC(=O)N1CCC(CN)CC1 + [H]; 4.291
- C-H: COC(=O)N1[CH]CC(CN)CC1 + [H]; 4.041
- C-H: COC(=O)N1C[CH]C(CN)CC1 + [H]; 4.356
- C-H: COC(=O)N1CC[C](CN)CC1 + [H]; 4.230
- C-H: COC(=O)N1CCC([CH]N)CC1 + [H]; 4.000
- N-H: COC(=O)N1CCC(C[NH])CC1 + [H]; 4.365

**COC(=O)N1CCC(CO)CC1**

- C-O: [CH3] + [O]C(=O)N1CCC(CO)CC1; 3.668
- C-O: C[O] + O=[C]N1CCC(CO)CC1; 4.223
- C-N: CO[C]=O + OCC1CC[N]CC1; 4.230
- C-C: COC(=O)N1CC[CH]CC1 + [CH2]O; 3.727
- C-O: [CH2]C1CCN(C(=O)OC)CC1 + [OH]; 4.088
- C-H: [CH2]OC(=O)N1CCC(CO)CC1 + [H]; 4.293
- C-H: COC(=O)N1[CH]CC(CO)CC1 + [H]; 4.052
- C-H: COC(=O)N1C[CH]C(CO)CC1 + [H]; 4.360
- C-H: COC(=O)N1CC[C](CO)CC1 + [H]; 4.237
- C-H: COC(=O)N1CCC([CH]O)CC1 + [H]; 4.130
- O-H: COC(=O)N1CCC(C[O])CC1 + [H]; 4.544

**COC(=O)N1CCC(Cc2ccccc2)CC1**

- C-O: [CH3] + [O]C(=O)N1CCC(Cc2ccccc2)CC1; 3.672
- C-O: C[O] + O=[C]N1CCC(Cc2ccccc2)CC1; 4.226
- C-N: CO[C]=O + c1ccc(CC2CC[N]CC2)cc1; 4.234
- C-C: COC(=O)N1CC[CH]CC1 + [CH2]c1ccccc1; 3.363
- C-C: [CH2]C1CCN(C(=O)OC)CC1 + [c]1ccccc1; 4.490
- C-H: [CH2]OC(=O)N1CCC(Cc2ccccc2)CC1 + [H]; 4.293
- C-H: COC(=O)N1[CH]CC(Cc2ccccc2)CC1 + [H]; 4.050
- C-H: COC(=O)N1C[CH]C(Cc2ccccc2)CC1 + [H]; 4.367
- C-H: COC(=O)N1CC[C](Cc2ccccc2)CC1 + [H]; 4.234
- C-H: COC(=O)N1CCC([CH]c2ccccc2)CC1 + [H]; 3.848
- C-H: COC(=O)N1CCC(Cc2[c]cccc2)CC1 + [H]; 4.873
- C-H: COC(=O)N1CCC(Cc2c[c]ccc2)CC1 + [H]; 4.877
- C-H: COC(=O)N1CCC(Cc2cc[c]cc2)CC1 + [H]; 4.897

**COC(=O)N1CCC(NC(C)=O)CC1**

- C-O: [CH3] + CC(=O)NC1CCN(C([O])=O)CC1; 3.680
- C-O: C[O] + CC(=O)NC1CCN([C]=O)CC1; 4.230
- C-N: CO[C]=O + CC(=O)NC1CC[N]CC1; 4.231
- C-N: COC(=O)N1CC[CH]CC1 + CC([NH])=O; 4.168
- C-N: COC(=O)N1CCC([NH])CC1 + C[C]=O; 4.198
- C-C: COC(=O)N1CCC(N[C]=O)CC1 + [CH3]; 3.818
- C-H: [CH2]OC(=O)N1CCC(NC(C)=O)CC1 + [H]; 4.425
- C-H: COC(=O)N1[CH]CC(NC(C)=O)CC1 + [H]; 4.026
- C-H: COC(=O)N1C[CH]C(NC(C)=O)CC1 + [H]; 4.373
- C-H: COC(=O)N1CC[C](NC(C)=O)CC1 + [H]; 4.124
- N-H: COC(=O)N1CCC([N]C(C)=O)CC1 + [H]; 4.662
- C-H: [CH2]C(=O)NC1CCN(C(=O)OC)CC1 + [H]; 4.255

**COC(=O)N1CCC(OC(C)=O)CC1**

- C-O: [CH3] + CC(=O)OC1CCN(C([O])=O)CC1; 3.693
- C-O: C[O] + CC(=O)OC1CCN([C]=O)CC1; 4.242
- C-N: CO[C]=O + CC(=O)OC1CC[N]CC1; 4.226
- C-O: COC(=O)N1CC[CH]CC1 + CC([O])=O; 3.917
- C-O: COC(=O)N1CCC([O])CC1 + C[C]=O; 4.372
- C-C: COC(=O)N1CCC(O[C]=O)CC1 + [CH3]; 4.084
- C-H: [CH2]OC(=O)N1CCC(OC(C)=O)CC1 + [H]; 4.301
- C-H: COC(=O)N1[CH]CC(OC(C)=O)CC1 + [H]; 4.171
- C-H: COC(=O)N1C[CH]C(OC(C)=O)CC1 + [H]; 4.413
- C-H: COC(=O)N1CC[C](OC(C)=O)CC1 + [H]; 4.309
- C-H: [CH2]C(=O)OC1CCN(C(=O)OC)CC1 + [H]; 4.274